Electron affinities of radicals (computed, gas phase, 298.15 K, ±0.5 kcal/mol)

radical	anion	electron affinity (kcal/mol)
CS[CH]C(=O)C=CCSC	CS[CH-]C(=O)C=CCSC	47.7
CSCC=CC(=O)[CH]c1ccccc1	CSCC=CC(=O)[CH-]c1ccccc1	54.8
N#CCC(=O)C=C[CH]C(N)=O	N#CCC(=O)C=C[CH-]C(N)=O	66.4
N#C[CH]C(=O)C=CCCc1ccccc1	N#C[CH-]C(=O)C=CCCc1ccccc1	69.2
N#C[CH]C(=O)C=CCC(N)=O	N#C[CH-]C(=O)C=CCC(N)=O	80.6
N#CCC(=O)C=CCC([NH])=O	N#CCC(=O)C=CCC([NH-])=O	81.9